Computed vibrations (isolated molecules, harmonic)

**CN(C)[C@@H]1C[C@@H]1c1ccc([N+](=O)[O-])cc1, C11H14N2O2**

Vibrational wavenumbers, cm⁻¹: 31, 49, 71, 81, 116, 163, 206, 239, 249, 263, 282, 319, 357, 388, 418, 422, 467, 520, 536, 579, 634, 659, 709, 759, 774, 780, 842, 852, 869, 870, 941, 965, 982, 991, 1034, 1037, 1060, 1063, 1071, 1124, 1126, 1134, 1140, 1141, 1198, 1204, 1206, 1246, 1262, 1324, 1332, 1347, 1385, 1402, 1413, 1441, 1453, 1470, 1491, 1500, 1504, 1506, 1521, 1541, 1580, 1648, 1652, 2950, 2954, 3044, 3080, 3081, 3127, 3129, 3148, 3166, 3184, 3222, 3233, 3235, 3242
Zero-point energy: 149.7 kcal/mol
Entropy at 298.15 K (vibrations below 60 cm^-1 counted as 60): 490.2 J/(mol K)
Rotational constants (GHz): 1.396, 0.297, 0.276

**COC(=O)[C@@H]1C[C@H]1Br, C5H7BrO2**

Vibrational wavenumbers, cm⁻¹: 49, 102, 146, 155, 199, 246, 311, 360, 424, 608, 689, 769, 852, 908, 932, 959, 1028, 1060, 1082, 1114, 1132, 1186, 1208, 1228, 1238, 1290, 1423, 1474, 1487, 1497, 1508, 1784, 3068, 3150, 3154, 3184, 3218, 3220, 3256
Zero-point energy: 72.5 kcal/mol
Entropy at 298.15 K (vibrations below 60 cm^-1 counted as 60): 393.5 J/(mol K)
Rotational constants (GHz): 4.103, 0.542, 0.516